Relaxed molecules, computed positions (pm). Atoms in the order of the SMILES, hydrogens last

Positions:
C1 107.3 -127.4 -248.7
C2 30.9 -170.5 -166.1
C3 -60.5 -216.6 -61.6
C4 -65.1 -119.4 56.3
C5 67.6 -87.5 125.1
C6 45.0 50.2 188.8
C7 -37.1 125.7 85.1
C8 50.6 200.2 -16.7
N9 -19.2 255.9 -118.7
O10 170.7 211.4 -2.9
C11 -117.2 17.2 13.8
O12 -205.8 36.7 -66.0
H13 174.5 -90.5 -322.1
H14 -29.1 -315.1 -26.8
H15 -160.7 -226.6 -103.4
H16 -136.5 -157.5 130.0
H17 146.6 -80.1 50.1
H18 96.4 -163.5 197.5
H19 -12.6 40.2 280.9
H20 138.1 101.6 210.9
H21 -106.2 199.1 126.7
H22 34.3 294.4 -194.4
H23 -112.0 221.8 -137.8

Bonds of each atom but hydrogen, with their lengths:
C1: C2 120.5, H13 106.1
C2: C1 120.5, C3 146.3
C3: C2 146.3, C4 152.9, H14 109.1, H15 109.0
C4: C3 152.9, C5 152.8, C11 152.3, H16 109.5
C5: C4 152.8, C6 153.4, H17 109.2, H18 108.8
C6: C5 153.4, C7 152.3, H19 109.1, H20 108.6
C7: C6 152.3, C8 153.6, C11 152.6, H21 109.1
C8: C7 153.6, N9 135.6, O10 121.4
N9: C8 135.6, H22 100.4, H23 100.7
O10: C8 121.4
C11: C4 152.3, C7 152.6, O12 120.8
O12: C11 120.8

Double bonds: C8=O10, C11=O12
Triple bond: C1#C2

SMILES: C#CC[C@H]1CC[C@@H](C(N)=O)C1=O


Positions:
C1 203.2 166.2 -183.3
O2 126.3 135.8 -69.3
C3 19.1 226.6 -53.0
C4 -65.1 181.6 64.7
C5 -131.8 48.5 38.2
N6 -254.9 54.0 1.7
Si7 -38.8 -116.9 55.3
C8 107.4 -98.4 169.4
C9 13.8 -176.5 -113.6
C10 -160.6 -239.3 127.4
H11 282.9 92.5 -189.5
H12 142.4 161.3 -274.2
H13 247.1 266.1 -175.7
H14 -42.3 228.6 -143.9
H15 58.2 327.6 -36.0
H16 -143.3 255.6 82.0
H17 -1.3 176.1 153.0
H18 -292.1 -39.6 -15.2
H19 158.4 -194.1 182.0
H20 178.5 -26.5 129.0
H21 76.4 -64.3 268.4
H22 86.1 -108.2 -157.9
H23 -72.0 -183.7 -180.7
H24 59.3 -275.5 -106.9
H25 -112.9 -336.7 139.5
H26 -196.2 -206.9 225.2
H27 -247.6 -253.7 63.2

Bonds of each atom but hydrogen, with their lengths:
C1: O2 140.8, H11 108.7, H12 109.5, H13 109.4
O2: C1 140.8, C3 141.4
C3: O2 141.4, C4 151.6, H14 109.7, H15 109.6
C4: C3 151.6, C5 151.2, H16 109.0, H17 109.1
C5: C4 151.2, N6 128.5, Si7 190.5
N6: C5 128.5, H18 102.1
Si7: C5 190.5, C8 186.4, C9 186.7, C10 187.1
C8: Si7 186.4, H19 109.2, H20 108.9, H21 109.2
C9: Si7 186.7, H22 108.9, H23 109.2, H24 109.2
C10: Si7 187.1, H25 109.1, H26 109.0, H27 109.1

Double bond: C5=N6

SMILES: COCCC(=N)[Si](C)(C)C


Positions:
C1 62.2 146.8 307.4
O2 116.6 104.0 181.9
C3 99.5 -25.6 155.1
O4 44.7 -102.9 229.9
C5 160.3 -60.4 21.5
C6 91.8 -179.6 -46.0
N7 113.3 -299.2 28.4
C8 153.1 -198.0 -180.3
N9 199.8 -210.2 -285.3
O10 -49.4 -158.3 -62.2
C11 -94.3 -32.1 -96.8
C12 -175.3 33.4 -4.7
C13 -227.3 158.6 -36.0
C14 -197.7 218.0 -158.1
C15 -117.2 151.2 -249.7
C16 -65.8 25.3 -220.2
H17 -45.4 130.7 308.5
H18 85.1 252.3 314.4
H19 107.6 91.6 389.2
H20 264.8 -87.0 37.4
H21 157.3 27.2 -42.6
H22 68.6 -377.2 -17.6
H23 72.9 -286.8 120.6
H24 -196.5 -15.0 89.6
H25 -290.7 209.3 35.3
H26 -238.0 315.4 -182.1
H27 -95.1 196.3 -345.4
H28 -5.1 -27.6 -292.3

Bonds of each atom but hydrogen, with their lengths:
C1: O2 143.3, H17 108.8, H18 108.2, H19 108.6
O2: C1 143.3, C3 133.4
C3: O2 133.4, O4 120.7, C5 150.9
O4: C3 120.7
C5: C3 150.9, C6 153.2, H20 109.0, H21 108.6
C6: C5 153.2, N7 142.5, C8 148.8, O10 143.7
N7: C6 142.5, H22 101.0, H23 101.4
C8: C6 148.8, N9 115.6
N9: C8 115.6
O10: C6 143.7, C11 138.3
C11: O10 138.3, C12 139.0, C16 139.0
C12: C11 139.0, C13 139.1, H24 108.1
C13: C12 139.1, C14 139.0, H25 108.0
C14: C13 139.0, C15 139.0, H26 108.1
C15: C14 139.0, C16 139.2, H27 108.1
C16: C11 139.0, C15 139.2, H28 108.1

Double bond: C3=O4
Triple bond: C8#N9
Aromatic bonds: C11:C12, C11:C16, C12:C13, C13:C14, C14:C15, C15:C16

SMILES: COC(=O)C[C@](N)(C#N)Oc1ccccc1


Positions:
C1 -128.7 -359.9 -20.3
C2 -13.2 -377.0 76.7
C3 62.4 -251.4 104.7
N4 29.8 -139.4 53.8
C5 114.3 -29.5 84.8
O6 234.9 -35.8 73.3
C7 39.9 94.6 119.9
Si8 6.0 199.9 -34.5
C9 -90.0 99.4 -158.5
C10 -93.8 347.8 20.5
C11 169.7 253.2 -105.4
H12 -179.3 -454.9 -36.3
H13 -93.3 -322.7 -116.2
H14 -200.9 -288.0 17.8
H15 58.7 -450.4 39.5
H16 -48.0 -416.9 172.4
H17 148.8 -258.8 171.4
H18 -55.6 70.2 166.5
H19 100.7 154.3 187.9
H20 -111.0 158.8 -247.7
H21 -185.0 65.9 -117.0
H22 -34.3 10.7 -188.8
H23 -189.1 317.3 63.9
H24 -40.0 406.4 95.2
H25 -115.2 413.3 -64.1
H26 233.1 166.9 -125.9
H27 223.4 317.7 -35.7
H28 155.7 308.6 -198.4

Bonds of each atom but hydrogen, with their lengths:
C1: C2 151.8, H12 108.8, H13 108.8, H14 108.8
C2: C1 151.8, C3 149.2, H15 109.3, H16 109.4
C3: C2 149.2, N4 127.3, H17 109.4
N4: C3 127.3, C5 142.1
C5: N4 142.1, O6 121.3, C7 148.9
O6: C5 121.3
C7: C5 148.9, Si8 189.9, H18 109.0, H19 109.0
Si8: C7 189.9, C9 186.3, C10 186.7, C11 186.2
C9: Si8 186.3, H20 109.2, H21 108.9, H22 109.0
C10: Si8 186.7, H23 109.1, H24 109.1, H25 109.1
C11: Si8 186.2, H26 109.0, H27 109.1, H28 109.2

Double bonds: C3=N4, C5=O6

SMILES: CC/C=N/C(=O)C[Si](C)(C)C